## Isomers, computed (isolated molecules, 298.15 K)

### C8H11BrO2 (±0.9 kJ/mol)

isomer	ΔH relative to the lowest isomer listed (kJ/mol)
O=C(O)C[C@H]1C=CCC[C@H]1Br	0.0
O=C(O)C[C@H]1C=CCC[C@@H]1Br	0.2

### C9H5N (±1.9 kJ/mol)

isomer	ΔH relative to the lowest isomer listed (kJ/mol)
N#CC#Cc1ccccc1	0.0
C#Cc1cccc(C#N)c1	0.9
C#Cc1ccccc1C#N	2.8
C#Cc1cncc(C#C)c1	162.7
C#Cc1ccncc1C#C	164.0
C#Cc1ccc(C#C)nc1	164.9
C#Cc1ccnc(C#C)c1	166.6
C#Cc1cccc(C#C)n1	169.8

### C14H15NO2 (±1.1 kJ/mol)

isomer	ΔH relative to the lowest isomer listed (kJ/mol)
C=CO[C@H](/C=C/CC#N)c1ccc(OC)cc1	0.0
C=CO[C@H](/C=C\CC#N)c1ccc(OC)cc1	9.2

### C9H16O (±0.8 kJ/mol)

isomer	ΔH relative to the lowest isomer listed (kJ/mol)
CC(C)[C@H]1O[C@@H]1C1CCC1	0.0
CC(C)[C@H]1O[C@H]1C1CCC1	6.8